Computed bonds broken and formed (gas phase, 298.15 K, bond dissociation enthalpies in kJ/mol, from a machine-learned potential, ±2 kJ/mol)

CC(C)CC(O)=CCl + ammonia (N) -> CC(C)CN + OC=CCl
Broken: C-C in CC(C)CC(O)=CCl 445.6, N-H in ammonia (N) 448.6
Formed: C-N in CC(C)CN 358.1, C-H in OC=CCl 471.6
ΔH = 894.2 - 829.7 = 64.5 kJ/mol

COP(=O)(O)OCC(C)C + methane (C) -> isobutane (CC(C)C) + COP(=O)(O)OC
Broken: C-C in COP(=O)(O)OCC(C)C 375.4, C-H in methane (C) 438.0
Formed: C-C in isobutane (CC(C)C) 369.2, C-H in COP(=O)(O)OC 418.6
ΔH = 813.4 - 787.8 = 25.6 kJ/mol

O=CCNC(=O)CC1CC1 + water (O) -> O=C(O)CNC(=O)CC1CC1 + hydrogen ([H][H])
Broken: C-H in O=CCNC(=O)CC1CC1 381.7, O-H in water (O) 496.4
Formed: C-O in O=C(O)CNC(=O)CC1CC1 466.1, H-H in hydrogen ([H][H]) 435.4
ΔH = 878.1 - 901.5 = -23.4 kJ/mol

COCNC(=O)OCC1CC1 + water (O) -> hydroxymethylcyclopropane (OCC1CC1) + COCNC(=O)O
Broken: C-O in COCNC(=O)OCC1CC1 364.6, O-H in water (O) 496.4
Formed: C-O in hydroxymethylcyclopropane (OCC1CC1) 384.6, O-H in COCNC(=O)O 461.9
ΔH = 861.0 - 846.5 = 14.5 kJ/mol

C=C(CO)C1CC1 + hydrogen fluoride (F) -> fluorocyclopropane (FC1CC1) + allyl alcohol (C=CCO)
Broken: C-C in C=C(CO)C1CC1 455.8, F-H in hydrogen fluoride (F) 570.3
Formed: C-F in fluorocyclopropane (FC1CC1) 501.2, C-H in allyl alcohol (C=CCO) 455.7
ΔH = 1026.1 - 956.9 = 69.2 kJ/mol